# Conformers of CS[C@@H]1CC[C@@H]2C[C@H](C#N)N([Si](C)(C)C)[C@@H]2C1 (computed, gas phase, atoms numbered as in the SMILES, hydrogens last, ±0.4 kJ/mol)

conformer: shape | relative energy (kJ/mol)
1: C1-S2-C3-C4 -175°; C8-N11-Si12-C13 -84°; S2 on C3 equatorial; C7 on C6 axial; N11 on C16 equatorial | 0.0
2: C1-S2-C3-C4 -68°; C8-N11-Si12-C13 156°; S2 on C3 equatorial; C7 on C6 axial; N11 on C16 equatorial | 0.2
3: C1-S2-C3-C4 67°; C8-N11-Si12-C13 157°; S2 on C3 equatorial; C7 on C6 axial; N11 on C16 equatorial | 0.3